Computed enthalpies of isomers of C8H19N3O3S (isolated molecules, 298.15 K, ±1 kJ/mol)

| isomer | enthalpy above the lowest of these (kJ/mol) |
| --- | --- |
| CS(=O)(=O)[C@@H]1CCNC[C@@](CN)(NO)C1 | 0.0 |
| CS(=O)(=O)[C@@H]1CCNC[C@](CN)(NO)C1 | 6.2 |